Bonds broken and formed, calculated (isolated molecules, 298.15 K, bond dissociation enthalpies in kcal/mol, ±0.5 kcal/mol)

CCC1CCCC(SC)C1 + Cl → CCC1CCC(Cl)C(SC)C1 + [H][H]: ΔH 13.3 kcal/mol
  broken: C-H in CCC1CCCC(SC)C1 99.6, Cl-H in Cl 103.0
  formed: C-Cl in CCC1CCC(Cl)C(SC)C1 85.2, H-H in [H][H] 104.1